Bond strengths, calculated (isolated molecules, 298.15 K, some bonds left out, ±0.5 kcal/mol)

N#CC1CCCC(C(=O)O)N1:

{"bond": "C-C", "radicals_formed": "[C]#N + O=C(O)C1CCC[CH]N1", "bond_dissociation_enthalpy_kcal_per_mol": 112.7}
{"bond": "C-C", "radicals_formed": "N#CC1CCC[CH]N1 + O=[C]O", "bond_dissociation_enthalpy_kcal_per_mol": 86.0}
{"bond": "C-O", "radicals_formed": "N#CC1CCCC([C]=O)N1 + hydroxyl radical ([OH])", "bond_dissociation_enthalpy_kcal_per_mol": 109.7}
{"bond": "C-H", "radicals_formed": "N#C[C]1CCCC(C(=O)O)N1 + hydrogen atom ([H])", "bond_dissociation_enthalpy_kcal_per_mol": 84.0}
{"bond": "C-H", "radicals_formed": "N#CC1[CH]CCC(C(=O)O)N1 + hydrogen atom ([H])", "bond_dissociation_enthalpy_kcal_per_mol": 101.7}
{"bond": "C-H", "radicals_formed": "N#CC1C[CH]CC(C(=O)O)N1 + hydrogen atom ([H])", "bond_dissociation_enthalpy_kcal_per_mol": 99.7}
{"bond": "C-H", "radicals_formed": "N#CC1CC[CH]C(C(=O)O)N1 + hydrogen atom ([H])", "bond_dissociation_enthalpy_kcal_per_mol": 101.3}
{"bond": "N-H", "radicals_formed": "N#CC1CCCC(C(=O)O)[N]1 + hydrogen atom ([H])", "bond_dissociation_enthalpy_kcal_per_mol": 98.1}

N#CC1CCCC(C=O)N1:

{"bond": "C-C", "radicals_formed": "[C]#N + O=CC1CCC[CH]N1", "bond_dissociation_enthalpy_kcal_per_mol": 113.9}
{"bond": "C-C", "radicals_formed": "N#CC1CCC[CH]N1 + formyl radical ([CH]=O)", "bond_dissociation_enthalpy_kcal_per_mol": 77.5}
{"bond": "C-H", "radicals_formed": "N#C[C]1CCCC(C=O)N1 + hydrogen atom ([H])", "bond_dissociation_enthalpy_kcal_per_mol": 84.1}
{"bond": "C-H", "radicals_formed": "N#CC1[CH]CCC(C=O)N1 + hydrogen atom ([H])", "bond_dissociation_enthalpy_kcal_per_mol": 103.8}
{"bond": "C-H", "radicals_formed": "N#CC1C[CH]CC(C=O)N1 + hydrogen atom ([H])", "bond_dissociation_enthalpy_kcal_per_mol": 99.8}
{"bond": "C-H", "radicals_formed": "N#CC1CC[CH]C(C=O)N1 + hydrogen atom ([H])", "bond_dissociation_enthalpy_kcal_per_mol": 101.1}
{"bond": "C-H", "radicals_formed": "N#CC1CCCC([C]=O)N1 + hydrogen atom ([H])", "bond_dissociation_enthalpy_kcal_per_mol": 90.4}
{"bond": "N-H", "radicals_formed": "N#CC1CCCC(C=O)[N]1 + hydrogen atom ([H])", "bond_dissociation_enthalpy_kcal_per_mol": 98.7}

N#CC1CCCC(CO)N1:

{"bond": "C-C", "radicals_formed": "[C]#N + OCC1CCC[CH]N1", "bond_dissociation_enthalpy_kcal_per_mol": 113.2}
{"bond": "C-C", "radicals_formed": "N#CC1CCC[CH]N1 + [CH2]O", "bond_dissociation_enthalpy_kcal_per_mol": 83.0}
{"bond": "C-O", "radicals_formed": "[CH2]C1CCCC(C#N)N1 + hydroxyl radical ([OH])", "bond_dissociation_enthalpy_kcal_per_mol": 95.7}
{"bond": "C-H", "radicals_formed": "N#C[C]1CCCC(CO)N1 + hydrogen atom ([H])", "bond_dissociation_enthalpy_kcal_per_mol": 83.2}
{"bond": "C-H", "radicals_formed": "N#CC1[CH]CCC(CO)N1 + hydrogen atom ([H])", "bond_dissociation_enthalpy_kcal_per_mol": 101.6}
{"bond": "C-H", "radicals_formed": "N#CC1C[CH]CC(CO)N1 + hydrogen atom ([H])", "bond_dissociation_enthalpy_kcal_per_mol": 99.9}
{"bond": "C-H", "radicals_formed": "N#CC1CC[CH]C(CO)N1 + hydrogen atom ([H])", "bond_dissociation_enthalpy_kcal_per_mol": 100.8}
{"bond": "C-H", "radicals_formed": "N#CC1CCC[C](CO)N1 + hydrogen atom ([H])", "bond_dissociation_enthalpy_kcal_per_mol": 91.8}
{"bond": "C-H", "radicals_formed": "N#CC1CCCC([CH]O)N1 + hydrogen atom ([H])", "bond_dissociation_enthalpy_kcal_per_mol": 94.7}
{"bond": "O-H", "radicals_formed": "N#CC1CCCC(C[O])N1 + hydrogen atom ([H])", "bond_dissociation_enthalpy_kcal_per_mol": 105.6}
{"bond": "N-H", "radicals_formed": "N#CC1CCCC(CO)[N]1 + hydrogen atom ([H])", "bond_dissociation_enthalpy_kcal_per_mol": 97.4}

N#CC1CCCC(Cc2ccccc2)N1:

{"bond": "C-C", "radicals_formed": "[C]#N + [CH]1CCCC(Cc2ccccc2)N1", "bond_dissociation_enthalpy_kcal_per_mol": 113.3}
{"bond": "C-C", "radicals_formed": "N#CC1CCC[CH]N1 + benzyl radical ([CH2]c1ccccc1)", "bond_dissociation_enthalpy_kcal_per_mol": 74.4}
{"bond": "C-C", "radicals_formed": "[CH2]C1CCCC(C#N)N1 + phenyl radical ([c]1ccccc1)", "bond_dissociation_enthalpy_kcal_per_mol": 104.8}
{"bond": "C-H", "radicals_formed": "N#C[C]1CCCC(Cc2ccccc2)N1 + hydrogen atom ([H])", "bond_dissociation_enthalpy_kcal_per_mol": 83.3}
{"bond": "C-H", "radicals_formed": "N#CC1[CH]CCC(Cc2ccccc2)N1 + hydrogen atom ([H])", "bond_dissociation_enthalpy_kcal_per_mol": 101.5}
{"bond": "C-H", "radicals_formed": "N#CC1C[CH]CC(Cc2ccccc2)N1 + hydrogen atom ([H])", "bond_dissociation_enthalpy_kcal_per_mol": 99.6}
{"bond": "C-H", "radicals_formed": "N#CC1CC[CH]C(Cc2ccccc2)N1 + hydrogen atom ([H])", "bond_dissociation_enthalpy_kcal_per_mol": 100.8}
{"bond": "C-H", "radicals_formed": "N#CC1CCC[C](Cc2ccccc2)N1 + hydrogen atom ([H])", "bond_dissociation_enthalpy_kcal_per_mol": 92.3}
{"bond": "C-H", "radicals_formed": "N#CC1CCCC([CH]c2ccccc2)N1 + hydrogen atom ([H])", "bond_dissociation_enthalpy_kcal_per_mol": 92.2}
{"bond": "C-H", "radicals_formed": "N#CC1CCCC(Cc2[c]cccc2)N1 + hydrogen atom ([H])", "bond_dissociation_enthalpy_kcal_per_mol": 112.7}
{"bond": "C-H", "radicals_formed": "N#CC1CCCC(Cc2c[c]ccc2)N1 + hydrogen atom ([H])", "bond_dissociation_enthalpy_kcal_per_mol": 112.7}
{"bond": "C-H", "radicals_formed": "N#CC1CCCC(Cc2cc[c]cc2)N1 + hydrogen atom ([H])", "bond_dissociation_enthalpy_kcal_per_mol": 113.0}
{"bond": "N-H", "radicals_formed": "N#CC1CCCC(Cc2ccccc2)[N]1 + hydrogen atom ([H])", "bond_dissociation_enthalpy_kcal_per_mol": 98.7}

N#CC1CCCC(Cl)N1:

{"bond": "C-C", "radicals_formed": "[C]#N + ClC1CCC[CH]N1", "bond_dissociation_enthalpy_kcal_per_mol": 112.2}
{"bond": "C-Cl", "radicals_formed": "N#CC1CCC[CH]N1 + chlorine atom ([Cl])", "bond_dissociation_enthalpy_kcal_per_mol": 82.7}
{"bond": "C-H", "radicals_formed": "N#C[C]1CCCC(Cl)N1 + hydrogen atom ([H])", "bond_dissociation_enthalpy_kcal_per_mol": 84.3}
{"bond": "C-H", "radicals_formed": "N#CC1[CH]CCC(Cl)N1 + hydrogen atom ([H])", "bond_dissociation_enthalpy_kcal_per_mol": 101.6}
{"bond": "C-H", "radicals_formed": "N#CC1C[CH]CC(Cl)N1 + hydrogen atom ([H])", "bond_dissociation_enthalpy_kcal_per_mol": 100.0}
{"bond": "C-H", "radicals_formed": "N#CC1CCC[C](Cl)N1 + hydrogen atom ([H])", "bond_dissociation_enthalpy_kcal_per_mol": 95.3}
{"bond": "N-H", "radicals_formed": "N#CC1CCCC(Cl)[N]1 + hydrogen atom ([H])", "bond_dissociation_enthalpy_kcal_per_mol": 101.1}

N#CC1CCCC(F)N1:

{"bond": "C-C", "radicals_formed": "[C]#N + FC1CCC[CH]N1", "bond_dissociation_enthalpy_kcal_per_mol": 107.9}
{"bond": "C-F", "radicals_formed": "N#CC1CCC[CH]N1 + fluorine atom ([F])", "bond_dissociation_enthalpy_kcal_per_mol": 109.6}
{"bond": "C-H", "radicals_formed": "N#C[C]1CCCC(F)N1 + hydrogen atom ([H])", "bond_dissociation_enthalpy_kcal_per_mol": 79.3}
{"bond": "C-H", "radicals_formed": "N#CC1[CH]CCC(F)N1 + hydrogen atom ([H])", "bond_dissociation_enthalpy_kcal_per_mol": 97.1}
{"bond": "C-H", "radicals_formed": "N#CC1C[CH]CC(F)N1 + hydrogen atom ([H])", "bond_dissociation_enthalpy_kcal_per_mol": 98.2}
{"bond": "C-H", "radicals_formed": "N#CC1CC[CH]C(F)N1 + hydrogen atom ([H])", "bond_dissociation_enthalpy_kcal_per_mol": 96.5}
{"bond": "C-H", "radicals_formed": "N#CC1CCC[C](F)N1 + hydrogen atom ([H])", "bond_dissociation_enthalpy_kcal_per_mol": 93.5}
{"bond": "N-H", "radicals_formed": "N#CC1CCCC(F)[N]1 + hydrogen atom ([H])", "bond_dissociation_enthalpy_kcal_per_mol": 96.4}